Enthalpies of homolysis, calculated (isolated molecules, 298.15 K, from a machine-learned potential, ±2 kJ/mol):

**NCc1ccc(C=O)cn1**

| bond | radicals formed | enthalpy of homolysis (kJ/mol) |
| --- | --- | --- |
| C-N | [NH2] (amino radical) + [CH2]c1ccc(C=O)cn1 | 308.4 |
| C-H | N[CH]c1ccc(C=O)cn1 + [H] (hydrogen atom) | 324.4 |
| C-H | NCc1ccc([C]=O)cn1 + [H] (hydrogen atom) | 379.4 |
| C-C | [CH2]N + O=Cc1cc[c]nc1 | 387.5 |
| C-C | NCc1cc[c]cn1 + [CH]=O (formyl radical) | 414.4 |
| N-H | [NH]Cc1ccc(C=O)cn1 + [H] (hydrogen atom) | 417.2 |
| C-H | NCc1ccc(C=O)[c]n1 + [H] (hydrogen atom) | 446.6 |
| C-H | NCc1c[c]c(C=O)cn1 + [H] (hydrogen atom) | 470.5 |
| C-H | NCc1[c]cc(C=O)cn1 + [H] (hydrogen atom) | 472.4 |

**COC1CCN(S)C1**

| bond | radicals formed | enthalpy of homolysis (kJ/mol) |
| --- | --- | --- |
| N-S | COC1CC[N]C1 + [SH] (sulfanyl radical) | 253.4 |
| S-H | COC1CCN([S])C1 + [H] (hydrogen atom) | 287.0 |
| C-O | [CH3] (methyl radical) + [O]C1CCN(S)C1 | 351.0 |
| C-O | C[O] (methoxy radical) + SN1C[CH]CC1 | 354.5 |
| C-H | COC1[CH]N(S)CC1 + [H] (hydrogen atom) | 379.1 |
| C-H | COC1C[CH]N(S)C1 + [H] (hydrogen atom) | 387.3 |
| C-H | CO[C]1CCN(S)C1 + [H] (hydrogen atom) | 399.6 |
| C-H | [CH2]OC1CCN(S)C1 + [H] (hydrogen atom) | 401.5 |
| C-H | COC1[CH]CN(S)C1 + [H] (hydrogen atom) | 415.7 |

**CC(C)(C)c1ccncc1-c1ccccc1**

| bond | radicals formed | enthalpy of homolysis (kJ/mol) |
| --- | --- | --- |
| C-C | [CH3] (methyl radical) + C[C](C)c1ccncc1-c1ccccc1 | 309.1 |
| C-C | C[C](C)C (tert-butyl radical) + [c]1ccncc1-c1ccccc1 | 389.5 |
| C-H | [CH2]C(C)(C)c1ccncc1-c1ccccc1 + [H] (hydrogen atom) | 421.2 |
| C-H | CC(C)(C)c1c[c]ncc1-c1ccccc1 + [H] (hydrogen atom) | 449.4 |
| C-H | CC(C)(C)c1ccn[c]c1-c1ccccc1 + [H] (hydrogen atom) | 450.3 |
| C-H | CC(C)(C)c1[c]cncc1-c1ccccc1 + [H] (hydrogen atom) | 463.0 |
| C-C | CC(C)(C)c1[c]cncc1 + [c]1ccccc1 (phenyl radical) | 467.0 |
| C-H | CC(C)(C)c1ccncc1-c1[c]cccc1 + [H] (hydrogen atom) | 469.3 |
| C-H | CC(C)(C)c1ccncc1-c1c[c]ccc1 + [H] (hydrogen atom) | 471.1 |
| C-H | CC(C)(C)c1ccncc1-c1cc[c]cc1 + [H] (hydrogen atom) | 472.6 |

**N#Cc1ccc2c(C(N)=O)c[nH]c2c1**

| bond | radicals formed | enthalpy of homolysis (kJ/mol) |
| --- | --- | --- |
| N-H | N#Cc1ccc2c(c1)[N]C=C2C(N)=O + [H] (hydrogen atom) | 394.9 |
| C-N | N#Cc1ccc2c([C]=O)c[nH]c2c1 + [NH2] (amino radical) | 405.0 |
| N-H | N#Cc1ccc2c(C([NH])=O)c[nH]c2c1 + [H] (hydrogen atom) | 455.3 |
| C-C | N#Cc1ccc2[c]c[nH]c2c1 + N[C]=O | 455.9 |
| C-H | N#Cc1c[c]c2c(C(N)=O)c[nH]c2c1 + [H] (hydrogen atom) | 468.1 |
| C-H | N#Cc1[c]cc2c(C(N)=O)c[nH]c2c1 + [H] (hydrogen atom) | 479.9 |
| C-H | N#Cc1[c]c2[nH]cc(C(N)=O)c2cc1 + [H] (hydrogen atom) | 482.8 |
| C-H | N#Cc1ccc2c(C(N)=O)[c][nH]c2c1 + [H] (hydrogen atom) | 495.8 |
| C-C | [C]#N + NC(=O)c1c[nH]c2c[c]ccc12 | 563.1 |

**C=CC=CNC(C=C)C(F)F**

| bond | radicals formed | enthalpy of homolysis (kJ/mol) |
| --- | --- | --- |
| C-N | C=CC=C[NH] + C=C[CH]C(F)F | 213.6 |
| C-C | C=C[CH]NC=CC=C + F[CH]F | 297.6 |
| C-H | C=CC=CN[C](C=C)C(F)F + [H] (hydrogen atom) | 332.3 |
| N-H | C=CC=C[N]C(C=C)C(F)F + [H] (hydrogen atom) | 333.6 |
| C-C | C=CC=CN[CH]C(F)F + [CH]=C (vinyl radical) | 374.6 |
| C-N | [CH]=CC=C + C=CC([NH])C(F)F | 424.0 |
| C-H | C=CC=CNC(C=C)[C](F)F + [H] (hydrogen atom) | 427.3 |
| C-H | C=[C]C=CNC(C=C)C(F)F + [H] (hydrogen atom) | 432.8 |
| C-H | C=C[C]=CNC(C=C)C(F)F + [H] (hydrogen atom) | 437.2 |
| C-H | C=CC=[C]NC(C=C)C(F)F + [H] (hydrogen atom) | 450.8 |
| C-H | C=[C]C(NC=CC=C)C(F)F + [H] (hydrogen atom) | 461.5 |
| C-H | [CH]=CC(NC=CC=C)C(F)F + [H] (hydrogen atom) | 466.0 |
| C-H | [CH]=CC=CNC(C=C)C(F)F + [H] (hydrogen atom) | 468.1 |
| C-C | [CH]=C (vinyl radical) + [CH]=CNC(C=C)C(F)F | 495.1 |
| C-F | C=CC=CNC([CH]F)C=C + [F] (fluorine atom) | 510.0 |

**NCCC=CCC(F)(F)F**

| bond | radicals formed | enthalpy of homolysis (kJ/mol) |
| --- | --- | --- |
| C-C | [CH2]N + [CH2]C=CCC(F)(F)F | 288.1 |
| C-N | [NH2] (amino radical) + [CH2]CC=CCC(F)(F)F | 362.7 |
| C-H | NC[CH]C=CCC(F)(F)F + [H] (hydrogen atom) | 364.0 |
| C-C | [CH2]C=CCCN + F[C](F)F | 364.2 |
| C-H | NCCC=C[CH]C(F)(F)F + [H] (hydrogen atom) | 373.3 |
| C-H | N[CH]CC=CCC(F)(F)F + [H] (hydrogen atom) | 387.3 |
| N-H | [NH]CCC=CCC(F)(F)F + [H] (hydrogen atom) | 421.8 |
| C-C | [CH2]CN + [CH]=CCC(F)(F)F | 430.5 |
| C-C | [CH]=CCCN + [CH2]C(F)(F)F | 437.4 |
| C-H | NCC[C]=CCC(F)(F)F + [H] (hydrogen atom) | 454.4 |
| C-H | NCCC=[C]CC(F)(F)F + [H] (hydrogen atom) | 460.8 |
| C-F | NCCC=CC[C](F)F + [F] (fluorine atom) | 538.3 |